**Calculated vibrations (gas phase, harmonic)**

C1CNC[C@@H](O[C@@]23CCCC[C@@H]2CCN3)C1, C13H24N2O:

Frequencies (harmonic, cm-1): 32, 56, 69, 83, 160, 178, 198, 206, 229, 246, 320, 352, 369, 389, 411, 438, 453, 477, 492, 538, 584, 589, 624, 657, 758, 780, 783, 801, 834, 855, 881, 884, 892, 901, 933, 954, 955, 961, 980, 992, 1018, 1034, 1042, 1061, 1069, 1086, 1099, 1115, 1135, 1137, 1142, 1152, 1178, 1182, 1186, 1197, 1225, 1234, 1244, 1276, 1284, 1290, 1294, 1305, 1320, 1323, 1330, 1347, 1350, 1364, 1369, 1371, 1379, 1379, 1383, 1394, 1415, 1427, 1456, 1483, 1486, 1488, 1493, 1494, 1497, 1504, 1507, 1511, 1514, 1517, 2933, 2944, 3013, 3026, 3034, 3036, 3039, 3040, 3050, 3061, 3065, 3067, 3070, 3080, 3081, 3082, 3087, 3095, 3096, 3099, 3102, 3121, 3519, 3539
Zero-point energy: 231.1 kcal/mol
Entropy at 298.15 K (vibrations below 60 cm^-1 counted as 60): 498.8 J/(mol K)
Rotational constants (GHz): 0.987, 0.350, 0.283

C1CNC[C@@H](O[C@@]23CCCC[C@H]2CCN3)C1, C13H24N2O:

Frequencies (harmonic, cm-1): 16, 75, 75, 110, 150, 171, 198, 219, 244, 300, 305, 335, 356, 407, 419, 445, 481, 490, 512, 532, 562, 610, 645, 697, 724, 792, 806, 816, 834, 848, 855, 875, 886, 896, 910, 927, 946, 950, 955, 978, 1013, 1030, 1037, 1054, 1067, 1079, 1081, 1100, 1116, 1128, 1131, 1144, 1170, 1182, 1188, 1197, 1231, 1236, 1247, 1272, 1280, 1289, 1296, 1310, 1338, 1349, 1350, 1353, 1356, 1370, 1373, 1377, 1379, 1386, 1388, 1397, 1410, 1413, 1446, 1476, 1484, 1485, 1486, 1490, 1491, 1496, 1500, 1501, 1504, 1526, 2989, 3014, 3017, 3020, 3025, 3026, 3031, 3039, 3045, 3051, 3067, 3068, 3074, 3076, 3077, 3085, 3086, 3089, 3089, 3095, 3095, 3119, 3500, 3551
Zero-point energy: 231.1 kcal/mol
Entropy at 298.15 K (vibrations below 60 cm^-1 counted as 60): 491.1 J/(mol K)
Rotational constants (GHz): 0.792, 0.450, 0.372

C1CNC[C@@H](O[C@]23CCCC[C@@H]2CCN3)C1, C13H24N2O:

Frequencies (harmonic, cm-1): 17, 74, 84, 129, 149, 168, 194, 222, 245, 296, 303, 338, 355, 408, 417, 447, 480, 484, 508, 525, 542, 611, 631, 664, 749, 791, 794, 819, 844, 847, 856, 876, 887, 896, 898, 928, 943, 949, 951, 965, 1016, 1028, 1047, 1054, 1068, 1080, 1083, 1095, 1123, 1129, 1137, 1159, 1172, 1184, 1197, 1202, 1226, 1237, 1254, 1258, 1272, 1283, 1292, 1309, 1337, 1345, 1350, 1356, 1358, 1371, 1376, 1378, 1384, 1388, 1392, 1398, 1407, 1415, 1450, 1475, 1484, 1485, 1487, 1490, 1492, 1497, 1501, 1504, 1504, 1536, 3010, 3016, 3019, 3022, 3023, 3032, 3033, 3034, 3037, 3039, 3046, 3066, 3073, 3074, 3079, 3080, 3085, 3087, 3089, 3091, 3097, 3118, 3498, 3564
Zero-point energy: 231.1 kcal/mol
Entropy at 298.15 K (vibrations below 60 cm^-1 counted as 60): 489.8 J/(mol K)
Rotational constants (GHz): 0.792, 0.450, 0.372

CC(C)C(=N)Cc1ccc([N+](=O)[O-])cc1, C11H14N2O2:

Frequencies (harmonic, cm-1): 22, 30, 40, 55, 77, 127, 198, 219, 243, 266, 276, 315, 333, 358, 389, 418, 434, 490, 528, 550, 619, 641, 685, 726, 737, 775, 821, 854, 871, 876, 918, 924, 939, 966, 979, 984, 1004, 1036, 1065, 1115, 1123, 1134, 1150, 1194, 1200, 1207, 1224, 1307, 1316, 1335, 1343, 1353, 1387, 1400, 1422, 1426, 1450, 1482, 1494, 1503, 1514, 1520, 1533, 1585, 1648, 1655, 1695, 3021, 3034, 3038, 3062, 3106, 3116, 3118, 3122, 3123, 3184, 3192, 3234, 3235, 3452
Zero-point energy: 149.5 kcal/mol
Entropy at 298.15 K (vibrations below 60 cm^-1 counted as 60): 505.2 J/(mol K)
Rotational constants (GHz): 1.366, 0.267, 0.259

C[S@@](=O)CC(=S)[N+](=O)[O-], C3H5NO3S2:

Frequencies (harmonic, cm-1): 27, 44, 67, 116, 219, 244, 275, 309, 338, 363, 385, 552, 573, 662, 700, 776, 831, 863, 938, 951, 1018, 1138, 1184, 1201, 1314, 1338, 1358, 1458, 1464, 1477, 1605, 3040, 3094, 3147, 3158, 3172
Zero-point energy: 56.3 kcal/mol
Entropy at 298.15 K (vibrations below 60 cm^-1 counted as 60): 420.8 J/(mol K)
Rotational constants (GHz): 1.760, 0.852, 0.705